Electron affinities of radicals (calculated, isolated molecules, 298.15 K, machine-learned potential, ±0.5 kcal/mol)

radical,anion,electron affinity (kcal/mol)
[NH]Nc1cc(F)ccc1[N+](=O)[O-],[NH-]Nc1cc(F)ccc1[N+](=O)[O-],44.5
N[N]c1cc(F)ccc1[N+](=O)[O-],N[N-]c1cc(F)ccc1[N+](=O)[O-],56.4
CN(C(=O)C1COSC1Cl)C([NH])(NO)c1nnsn1,CN(C(=O)C1COSC1Cl)C([NH-])(NO)c1nnsn1,70.7
CN(C(=O)C1COSC1Cl)C(N)([N]O)c1nnsn1,CN(C(=O)C1COSC1Cl)C(N)([N-]O)c1nnsn1,50.0
CN(C(=O)C1COSC1Cl)C(N)(N[O])c1nnsn1,CN(C(=O)C1COSC1Cl)C(N)(N[O-])c1nnsn1,45.6
C[N]S(=O)(=O)c1cccc(SC)c1,C[N-]S(=O)(=O)c1cccc(SC)c1,74.1
C=CC([N]C=CF)c1ccncc1,C=CC([N-]C=CF)c1ccncc1,40.0
[C]#CCCC(O)(O)CCO,[C-]#CCCC(O)(O)CCO,85.2
C#CCCC([O])(O)CCO,C#CCCC([O-])(O)CCO,74.2
C[C](N)C(=O)NCC1CC1,C[C-](N)C(=O)NCC1CC1,21.4
CC([NH])C(=O)NCC1CC1,CC([NH-])C(=O)NCC1CC1,35.2
CC(N)C(=O)[N]CC1CC1,CC(N)C(=O)[N-]CC1CC1,66.0
O=C([N]C[N+](=O)[O-])OCCO,O=C([N-]C[N+](=O)[O-])OCCO,89.7
[O]CCOC(=O)NC[N+](=O)[O-],O=C(NC[N+](=O)[O-])OCC[O-],53.8
[NH]C(=O)C1CC1c1ccco1,[NH-]C(=O)C1CC1c1ccco1,69.3
NC(=O)[C]1CC1c1ccco1,NC(=O)[C-]1CC1c1ccco1,41.1
[C]#CCC(F)C#C,[C-]#CCC(F)C#C,73.6
[C]#CC(F)CC#C,[C-]#CC(F)CC#C,80.2